# Reaction thermochemistry, computed (gas phase, 298.15 K, ±0.6 kcal/mol)

| reaction | ΔH (kcal/mol) |
| --- | --- |
| CCc1nc(CO)ns1 + ClCl -> OCc1nsc(CCCl)n1 + Cl | -27.7 |
| CCc1nc(CO)ns1 + ClCl -> CC(Cl)c1nc(CO)ns1 + Cl | -28.6 |